**Computed enthalpies of homolysis (gas phase, 298.15 K, ±2 kJ/mol)**

**ON=CC1CCCOC1**

bond: radicals formed | enthalpy of homolysis (kJ/mol)
N-O: [OH] + [N]=CC1CCCOC1 | 258
O-H: [O]N=CC1CCCOC1 + [H] | 351
C-H: ON=C[C]1CCCOC1 + [H] | 352
C-H: ON=CC1[CH]OCCC1 + [H] | 402
C-H: ON=CC1CC[CH]OC1 + [H] | 403
C-C: [CH]=NO + [CH]1CCCOC1 | 406
C-H: ON=CC1[CH]CCOC1 + [H] | 416
C-H: ON=CC1C[CH]COC1 + [H] | 420
C-H: ON=[C]C1CCCOC1 + [H] | 433

**ON=CC1CCN1**

N-O: [OH] + [N]=CC1CCN1 | 259
C-H: ON=C[C]1CCN1 + [H] | 333
O-H: [O]N=CC1CCN1 + [H] | 352
C-C: [CH]=NO + [CH]1CCN1 | 395
C-H: ON=CC1C[CH]N1 + [H] | 395
N-H: ON=CC1CC[N]1 + [H] | 399
C-H: ON=CC1[CH]CN1 + [H] | 429
C-H: ON=[C]C1CCN1 + [H] | 437

**ON=CC1CCNCC1**

N-O: [OH] + [N]=CC1CCNCC1 | 257
C-H: ON=C[C]1CCNCC1 + [H] | 348
O-H: [O]N=CC1CCNCC1 + [H] | 353
C-H: ON=CC1C[CH]NCC1 + [H] | 389
N-H: ON=CC1CC[N]CC1 + [H] | 400
C-C: [CH]=NO + [CH]1CCNCC1 | 404
C-H: ON=CC1[CH]CNCC1 + [H] | 424
C-H: ON=[C]C1CCNCC1 + [H] | 436

**ON=CC1CCNCN1**

N-O: [OH] + [N]=CC1CCNCN1 | 258
C-H: ON=C[C]1CCNCN1 + [H] | 317
O-H: [O]N=CC1CCNCN1 + [H] | 355
C-C: [CH]=NO + [CH]1CCNCN1 | 377
C-H: ON=CC1CCN[CH]N1 + [H] | 380
C-H: ON=CC1C[CH]NCN1 + [H] | 388
N-H: ON=CC1CCNC[N]1 + [H] | 402
N-H: ON=CC1CC[N]CN1 + [H] | 405
C-H: ON=CC1[CH]CNCN1 + [H] | 423
C-H: ON=[C]C1CCNCN1 + [H] | 442